Electron affinities of radicals, computed (isolated molecules, 298.15 K, ±0.02 eV)

radical	anion	electron affinity (eV)
COC(=O)[C]1C=CC1	COC(=O)[C-]1C=CC1	1.429